# Bond dissociation enthalpy by substituent (calculated, gas phase, 298.15 K, machine-learned potential, ±2 kJ/mol)

substituent: molecule | product | bond dissociation enthalpy (kJ/mol)
- acetoxy: CC(=O)OC(N)C(=O)NCN | CC(=O)OC([NH])C(=O)NCN + [H] | 436.0
- carboxy: NCNC(=O)C(N)C(=O)O | [NH]C(C(=O)O)C(=O)NCN + [H] | 424.2
- hydroxy: NCNC(=O)C(N)O | [NH]C(O)C(=O)NCN + [H] | 427.4
- hydroxymethyl: NCNC(=O)C(N)CO | [NH]C(CO)C(=O)NCN + [H] | 426.8
- isopropyl: CC(C)C(N)C(=O)NCN | CC(C)C([NH])C(=O)NCN + [H] | 419.3
- methylsulfonyl: CS(=O)(=O)C(N)C(=O)NCN | CS(=O)(=O)C([NH])C(=O)NCN + [H] | 427.3
- benzyl: NCNC(=O)C(N)Cc1ccccc1 | [NH]C(Cc1ccccc1)C(=O)NCN + [H] | 422.4
- nitro: NCNC(=O)C(N)[N+](=O)[O-] | [NH]C(C(=O)NCN)[N+](=O)[O-] + [H] | 437.9
- fluoromethyl: NCNC(=O)C(N)CF | [NH]C(CF)C(=O)NCN + [H] | 421.7
- acetamido: CC(=O)NC(N)C(=O)NCN | CC(=O)NC([NH])C(=O)NCN + [H] | 432.7
- tert-butyl: CC(C)(C)C(N)C(=O)NCN | CC(C)(C)C([NH])C(=O)NCN + [H] | 418.3
- formyl: NCNC(=O)C(N)C=O | [NH]C(C=O)C(=O)NCN + [H] | 427.1
- methoxycarbonyl: COC(=O)C(N)C(=O)NCN | COC(=O)C([NH])C(=O)NCN + [H] | 426.3
- dimethylamino: CN(C)C(N)C(=O)NCN | CN(C)C([NH])C(=O)NCN + [H] | 421.8
- fluoro: NCNC(=O)C(N)F | [NH]C(F)C(=O)NCN + [H] | 426.4
- amino: NCNC(=O)C(N)N | [NH]C(N)C(=O)NCN + [H] | 420.9
- ethyl: CCC(N)C(=O)NCN | CCC([NH])C(=O)NCN + [H] | 419.4
- acetyl: CC(=O)C(N)C(=O)NCN | CC(=O)C([NH])C(=O)NCN + [H] | 427.4
- methoxy: COC(N)C(=O)NCN | COC([NH])C(=O)NCN + [H] | 419.1
- H: NCNC(=O)CN | [NH]CC(=O)NCN + [H] | 417.2

- tert-butyl: CC(C)(C)c1cccc(C(=O)CC2CC2)c1 | CC(C)(C)c1c[c]ccc1 + O=[C]CC1CC1 | 409.4
- amino: Nc1cccc(C(=O)CC2CC2)c1 | Nc1c[c]ccc1 + O=[C]CC1CC1 | 409.8
- methoxy: COc1cccc(C(=O)CC2CC2)c1 | COc1c[c]ccc1 + O=[C]CC1CC1 | 410.7
- hydroxymethyl: O=C(CC1CC1)c1cccc(CO)c1 | O=[C]CC1CC1 + OCc1c[c]ccc1 | 407.6
- isopropyl: CC(C)c1cccc(C(=O)CC2CC2)c1 | CC(C)c1c[c]ccc1 + O=[C]CC1CC1 | 409.1
- nitro: O=C(CC1CC1)c1cccc([N+](=O)[O-])c1 | O=[C]CC1CC1 + O=[N+]([O-])c1c[c]ccc1 | 409.7
- methylthio: CSc1cccc(C(=O)CC2CC2)c1 | CSc1c[c]ccc1 + O=[C]CC1CC1 | 410.0
- aminomethyl: NCc1cccc(C(=O)CC2CC2)c1 | NCc1c[c]ccc1 + O=[C]CC1CC1 | 409.9
- carboxy: O=C(O)c1cccc(C(=O)CC2CC2)c1 | O=C(O)c1c[c]ccc1 + O=[C]CC1CC1 | 410.1
- mercapto: O=C(CC1CC1)c1cccc(S)c1 | O=[C]CC1CC1 + Sc1c[c]ccc1 | 408.6
- phenyl: O=C(CC1CC1)c1cccc(-c2ccccc2)c1 | O=[C]CC1CC1 + [c]1cccc(-c2ccccc2)c1 | 408.0
- H: O=C(CC1CC1)c1ccccc1 | O=[C]CC1CC1 + [c]1ccccc1 | 408.3
- acetamido: CC(=O)Nc1cccc(C(=O)CC2CC2)c1 | CC(=O)Nc1c[c]ccc1 + O=[C]CC1CC1 | 411.3
- chloro: O=C(CC1CC1)c1cccc(Cl)c1 | O=[C]CC1CC1 + Clc1c[c]ccc1 | 407.6
- vinyl: C=Cc1cccc(C(=O)CC2CC2)c1 | C=Cc1c[c]ccc1 + O=[C]CC1CC1 | 408.6
- bromo: O=C(CC1CC1)c1cccc(Br)c1 | O=[C]CC1CC1 + Brc1c[c]ccc1 | 407.5
- ethyl: CCc1cccc(C(=O)CC2CC2)c1 | CCc1c[c]ccc1 + O=[C]CC1CC1 | 408.9
- cyano: N#Cc1cccc(C(=O)CC2CC2)c1 | N#Cc1c[c]ccc1 + O=[C]CC1CC1 | 408.6
- trifluoromethyl: O=C(CC1CC1)c1cccc(C(F)(F)F)c1 | O=[C]CC1CC1 + FC(F)(F)c1c[c]ccc1 | 409.3
- fluoro: O=C(CC1CC1)c1cccc(F)c1 | O=[C]CC1CC1 + Fc1c[c]ccc1 | 408.1

- amino: NCc1cc(N)n[nH]1 | NCC1=CC(N)=N[N]1 + [H] | 387.4
- ethynyl: C#Cc1cc(CN)[nH]n1 | C#CC1=N[N]C(CN)=C1 + [H] | 431.0
- methylsulfonyl: CS(=O)(=O)c1cc(CN)[nH]n1 | CS(=O)(=O)C1=N[N]C(CN)=C1 + [H] | 456.4
- ethyl: CCc1cc(CN)[nH]n1 | CCC1=N[N]C(CN)=C1 + [H] | 433.9
- hydroxy: NCc1cc(O)n[nH]1 | NCC1=CC(O)=N[N]1 + [H] | 410.1
- cyano: N#Cc1cc(CN)[nH]n1 | N#CC1=N[N]C(CN)=C1 + [H] | 451.9
- vinyl: C=Cc1cc(CN)[nH]n1 | C=CC1=N[N]C(CN)=C1 + [H] | 419.2
- H: NCc1ccn[nH]1 | NCC1=CC=N[N]1 + [H] | 446.2
- formyl: NCc1cc(C=O)n[nH]1 | NCC1=CC(C=O)=N[N]1 + [H] | 455.8
- trifluoromethyl: NCc1cc(C(F)(F)F)n[nH]1 | NCC1=CC(C(F)(F)F)=N[N]1 + [H] | 457.5
- tert-butyl: CC(C)(C)c1cc(CN)[nH]n1 | CC(C)(C)C1=N[N]C(CN)=C1 + [H] | 431.4
- fluoro: NCc1cc(F)n[nH]1 | NCC1=CC(F)=N[N]1 + [H] | 435.9
- acetoxy: CC(=O)Oc1cc(CN)[nH]n1 | CC(=O)OC1=N[N]C(CN)=C1 + [H] | 425.8
- hydroxymethyl: NCc1cc(CO)n[nH]1 | NCC1=CC(CO)=N[N]1 + [H] | 440.5
- nitro: NCc1cc([N+](=O)[O-])n[nH]1 | NCC1=CC([N+](=O)[O-])=N[N]1 + [H] | 464.0
- acetamido: CC(=O)Nc1cc(CN)[nH]n1 | CC(=O)NC1=N[N]C(CN)=C1 + [H] | 408.6
- benzyl: NCc1cc(Cc2ccccc2)n[nH]1 | NCC1=CC(Cc2ccccc2)=N[N]1 + [H] | 434.3
- bromo: NCc1cc(Br)n[nH]1 | NCC1=CC(Br)=N[N]1 + [H] | 435.9
- phenyl: NCc1cc(-c2ccccc2)n[nH]1 | NCC1=CC(c2ccccc2)=N[N]1 + [H] | 418.7
- methoxy: COc1cc(CN)[nH]n1 | COC1=N[N]C(CN)=C1 + [H] | 407.7